**Isomers, computed (isolated molecules, 298.15 K)**

C8H10O2S (±0.5 kcal/mol)

isomer                      relative enthalpy (kcal/mol)
CC(C)c1ccc(C(=O)O)s1        0.0
CSCOc1cccc(O)c1             26.8
OCCOc1cccc(S)c1             28.0
SCOCOc1ccccc1               32.6
CS[C@@H](O)/C=C/c1ccco1     43.6
C=C[C@@H](C=O)S/C=C\C(C)=O  50.8
C#CCCC(=O)SCC(C)=O          53.0
C[S@@](=O)c1ccc(C2CC2)o1    70.1

C4H8NOP (±0.17 kcal/mol)

isomer         relative enthalpy (kcal/mol)
CC(=O)N/C=C\P  0.0
CC(=O)N/C=C/P  2.2

C12H23N3OS (±0.3 kcal/mol)

isomer                                       relative enthalpy (kcal/mol)
CC(C)N1CCCN[C@@H]2SCC[C@@H](C(N)=O)[C@@H]21  0.0
CC(C)N1CCCN[C@@H]2SCC[C@H](C(N)=O)[C@H]21    1.7
CC(C)N1CCCN[C@@H]2SCC[C@@H](C(N)=O)[C@H]21   2.7
CC(C)N1CCCN[C@@H]2SCC[C@H](C(N)=O)[C@@H]21   6.0

C15H24N4O2S (±0.9 kcal/mol)

isomer                                                      relative enthalpy (kcal/mol)
CC(=O)N[C@@H]1CC[C@@H]2[C@@H](C1)OSCC[C@@H]2N(C)c1cnc[nH]1  0.0
C=C[C@@](/C=C/c1nnns1)(CO)[C@@H](NC1CCCCC1)OC               56.2

C5H5NO3 (±0.19 kcal/mol)

isomer              relative enthalpy (kcal/mol)
N#C/C=C(/O)CC(=O)O  0.0
N#C/C=C(\O)CC(=O)O  1.7

C11H18O2 (±0.6 kcal/mol)

isomer                              relative enthalpy (kcal/mol)
CC(=O)[C@@H]1CC[C@H](C(C)(C)C)C1=O  0.0
C=C(C)[C@@H](CC1CCC1)OC(C)=O        27.2
C=C(C)CC(=O)O[C@@H](C)CC1CC1        28.7
CC(=O)O/C=C(/C1CC1)C(C)(C)C         31.4
O=C(O)[C@@H](CCC1CC1)CC1CC1         32.9